# Reaction enthalpies from bond strengths (calculated, isolated molecules, 298.15 K, bond dissociation enthalpies in kcal/mol, machine-learned potential, ±0.5 kcal/mol)

CC(=O)N[SiH2]OCOC(F)(F)F + ClCl -> CC(=O)N[SiH2]OC(Cl)OC(F)(F)F + Cl: ΔH -28.9 kcal/mol
  broken: C-H in CC(=O)N[SiH2]OCOC(F)(F)F 99.3, Cl-Cl in ClCl 57.8
  formed: C-Cl in CC(=O)N[SiH2]OC(Cl)OC(F)(F)F 83.0, H-Cl in Cl 103.0

CC(=O)c1cnccc1C + Cl -> CCl + Cc1ccncc1C=O: ΔH 12.6 kcal/mol
  broken: C-C in CC(=O)c1cnccc1C 83.6, Cl-H in Cl 103.0
  formed: C-Cl in CCl 83.6, C-H in Cc1ccncc1C=O 90.4

O=CCNC(=O)CF + [H][H] -> CF + O=CCNC=O: ΔH -2.4 kcal/mol
  broken: C-C in O=CCNC(=O)CF 89.5, H-H in [H][H] 104.1
  formed: C-H in CF 101.0, C-H in O=CCNC=O 95.0